A distorted molecule, calculated positions (Å) and forces (eV/Å, ±0.009). Atoms in the order of the SMILES, hydrogens last

**O=[N+]([O-])C[SiH2]c1ccc(C(F)(F)F)cc1**

Energy above the relaxed shape: 9.405 eV

atom	x (Å)	y (Å)	z (Å)	Fx (eV/Å)	Fy (eV/Å)	Fz (eV/Å)
O1	0.821	-3.472	-0.542	0.212	2.509	1.358
N2	1.364	-2.556	0.428	0.780	-4.279	-24.078
O3	1.110	-2.776	1.405	-3.563	-1.267	21.621
C4	2.323	-1.947	-0.432	7.308	-1.648	2.644
Si5	1.738	-0.721	-1.600	2.544	2.454	1.114
C6	0.444	0.174	-0.719	2.989	3.678	1.369
C7	-0.687	-0.380	-0.467	-8.859	-5.976	-3.725
C8	-1.921	0.130	0.086	8.629	6.851	2.277
C9	-1.698	1.482	0.660	3.423	-4.787	-4.447
C10	-2.732	2.150	1.356	-2.506	4.144	-7.457
F11	-2.988	1.457	2.276	-0.911	-4.005	10.825
F12	-4.028	2.099	0.776	0.663	0.796	-1.944
F13	-2.520	3.464	1.462	0.178	-0.037	1.413
C14	-0.347	1.982	0.545	-8.577	7.047	6.012
C15	0.609	1.452	-0.030	6.961	-5.114	-5.224
H16	3.069	-2.915	-1.037	-2.526	2.957	1.847
H17	3.151	-1.585	0.393	-1.648	0.025	-2.153
H18	1.402	-1.287	-2.794	-0.725	-0.887	-2.192
H19	3.060	0.138	-1.617	-1.315	-0.490	-0.458
H20	-1.059	-1.309	-1.273	1.538	1.899	2.601
H21	-2.829	-0.141	-0.019	-5.843	-2.838	-0.751
H22	-0.361	3.042	1.043	0.924	-1.953	-1.085
H23	1.591	1.838	-0.192	0.325	0.923	0.434